**Effects of one substituent (calculated, isolated molecules, 298.15 K, ±1.9 kJ/mol)**

**Bond dissociation enthalpy**

substituent: molecule, product, bond dissociation enthalpy (kJ/mol)
- tert-butyl: CC(C)(C)N1CCCC1=O, CC(C)(C)N1[CH]CCC1=O + [H], 385.0
- isopropyl: CC(C)N1CCCC1=O, CC(C)N1[CH]CCC1=O + [H], 385.8
- aminomethyl: NCN1CCCC1=O, NCN1[CH]CCC1=O + [H], 385.9
- cyclopropyl: O=C1CCCN1C1CC1, O=C1CC[CH]N1C1CC1 + [H], 388.9
- H: O=C1CCCN1, O=C1CC[CH]N1 + [H], 389.0
- dimethylamino: CN(C)N1CCCC1=O, CN(C)N1[CH]CCC1=O + [H], 389.1
- amino: NN1CCCC1=O, NN1[CH]CCC1=O + [H], 391.4
- methylthio: CSN1CCCC1=O, CSN1[CH]CCC1=O + [H], 392.6
- methoxy: CON1CCCC1=O, CON1[CH]CCC1=O + [H], 393.4
- mercapto: O=C1CCCN1S, O=C1CC[CH]N1S + [H], 393.8
- bromo: O=C1CCCN1Br, O=C1CC[CH]N1Br + [H], 395.0
- chloro: O=C1CCCN1Cl, O=C1CC[CH]N1Cl + [H], 396.2
- formyl: O=CN1CCCC1=O, O=CN1[CH]CCC1=O + [H], 396.6
- acetyl: CC(=O)N1CCCC1=O, CC(=O)N1[CH]CCC1=O + [H], 398.0
- methoxycarbonyl: COC(=O)N1CCCC1=O, COC(=O)N1[CH]CCC1=O + [H], 398.4
- trifluoromethyl: O=C1CCCN1C(F)(F)F, O=C1CC[CH]N1C(F)(F)F + [H], 399.4
- acetoxy: CC(=O)ON1CCCC1=O, CC(=O)ON1[CH]CCC1=O + [H], 399.9
- nitro: O=C1CCCN1[N+](=O)[O-], O=C1CC[CH]N1[N+](=O)[O-] + [H], 400.2
- cyano: N#CN1CCCC1=O, N#CN1[CH]CCC1=O + [H], 400.6
- carboxy: O=C(O)N1CCCC1=O, O=C(O)N1[CH]CCC1=O + [H], 401.1

substituent: molecule, product, bond dissociation enthalpy (kJ/mol)
- nitro: O=[N+]([O-])CC(O)CC(F)(F)F, O=[N+]([O-])C[CH]O + [CH2]C(F)(F)F, 363.0
- chloro: OC(CCl)CC(F)(F)F, O[CH]CCl + [CH2]C(F)(F)F, 365.3
- methylthio: CSCC(O)CC(F)(F)F, CSC[CH]O + [CH2]C(F)(F)F, 365.3
- mercapto: OC(CS)CC(F)(F)F, O[CH]CS + [CH2]C(F)(F)F, 367.1
- amino: NCC(O)CC(F)(F)F, NC[CH]O + [CH2]C(F)(F)F, 368.0
- trifluoromethyl: OC(CC(F)(F)F)CC(F)(F)F, O[CH]CC(F)(F)F + [CH2]C(F)(F)F, 368.1
- acetamido: CC(=O)NCC(O)CC(F)(F)F, CC(=O)NC[CH]O + [CH2]C(F)(F)F, 368.3
- tert-butyl: CC(C)(C)CC(O)CC(F)(F)F, CC(C)(C)C[CH]O + [CH2]C(F)(F)F, 368.4
- hydroxymethyl: OCCC(O)CC(F)(F)F, O[CH]CCO + [CH2]C(F)(F)F, 368.8
- fluoro: OC(CF)CC(F)(F)F, O[CH]CF + [CH2]C(F)(F)F, 369.4
- carbamoyl: NC(=O)CC(O)CC(F)(F)F, NC(=O)C[CH]O + [CH2]C(F)(F)F, 369.7
- acetyl: CC(=O)CC(O)CC(F)(F)F, CC(=O)C[CH]O + [CH2]C(F)(F)F, 370.6
- vinyl: C=CCC(O)CC(F)(F)F, C=CC[CH]O + [CH2]C(F)(F)F, 370.9
- formyl: O=CCC(O)CC(F)(F)F, O=CC[CH]O + [CH2]C(F)(F)F, 370.9
- hydroxy: OCC(O)CC(F)(F)F, O[CH]CO + [CH2]C(F)(F)F, 371.5
- methoxy: COCC(O)CC(F)(F)F, COC[CH]O + [CH2]C(F)(F)F, 371.6
- H: CC(O)CC(F)(F)F, C[CH]O + [CH2]C(F)(F)F, 374.7
- cyano: N#CCC(O)CC(F)(F)F, N#CC[CH]O + [CH2]C(F)(F)F, 375.7
- benzyl: OC(CCc1ccccc1)CC(F)(F)F, O[CH]CCc1ccccc1 + [CH2]C(F)(F)F, 375.9
- ethyl: CCCC(O)CC(F)(F)F, CCC[CH]O + [CH2]C(F)(F)F, 376.4

**Deprotonation enthalpy**

substituent: molecule, product, deprotonation enthalpy (kJ/mol)
- nitro: COC(=S)C[N+](=O)[O-], COC(=S)[CH-][N+](=O)[O-], 1376.0
- cyano: COC(=S)CC#N, COC(=S)[CH-]C#N, 1377.9
- formyl: COC(=S)CC=O, COC(=S)[CH-]C=O, 1380.5
- methylsulfonyl: COC(=S)CS(C)(=O)=O, COC(=S)[CH-]S(C)(=O)=O, 1394.8
- carbamoyl: COC(=S)CC(N)=O, COC(=S)[CH-]C(N)=O, 1395.8
- acetyl: COC(=S)CC(C)=O, COC(=S)[CH-]C(C)=O, 1401.9
- carboxy: COC(=S)CC(=O)O, COC(=S)[CH-]C(=O)O, 1405.6
- methoxycarbonyl: COC(=O)CC(=S)OC, COC(=O)[CH-]C(=S)OC, 1414.5
- methylsulfinyl: COC(=S)CS(C)=O, COC(=S)[CH-]S(C)=O, 1418.6